# Effects of one substituent, computed (isolated molecules, 298.15 K, ±3 kJ/mol)

## Hydrolysis of the C(=O)-O bond with O

substituent	molecule	product	reaction enthalpy (kJ/mol)
methylsulfonyl	C#CC(CS(C)(=O)=O)OC(C)=O	C#CC(O)CS(C)(=O)=O + CC(=O)O	7.9
2-thienyl	C#CC(Cc1cccs1)OC(C)=O	C#CC(O)Cc1cccs1 + CC(=O)O	8.9
4-aminophenyl	C#CC(Cc1ccc(N)cc1)OC(C)=O	C#CC(O)Cc1ccc(N)cc1 + CC(=O)O	9.5
phenyl	C#CC(Cc1ccccc1)OC(C)=O	C#CC(O)Cc1ccccc1 + CC(=O)O	9.5
H	C#CC(C)OC(C)=O	C#CC(C)O + CC(=O)O	11.1
2-oxopropyl	C#CC(CCC(C)=O)OC(C)=O	C#CC(O)CCC(C)=O + CC(=O)O	11.8

## Proton affinity

substituent	molecule	product	proton affinity (kJ/mol)
H	CC(O)(O)C#N	CC(O)(O)C#[NH+]	775.7
4-(trifluoromethyl)phenyl	N#CC(O)(O)Cc1ccc(C(F)(F)F)cc1	[NH+]#CC(O)(O)Cc1ccc(C(F)(F)F)cc1	776.1
dimethylphosphino	CP(C)CC(O)(O)C#N	CP(C)CC(O)(O)C#[NH+]	793.9
hydroxymethyl	N#CC(O)(O)CCO	[NH+]#CC(O)(O)CCO	797.6
acetamido	CC(=O)NCC(O)(O)C#N	CC(=O)NCC(O)(O)C#[NH+]	800.7
4-aminophenyl	N#CC(O)(O)Cc1ccc(N)cc1	[NH+]#CC(O)(O)Cc1ccc(N)cc1	804.9